# Conformers, computed (isolated molecules, atoms numbered as in the SMILES, hydrogens last, from a machine-learned potential, ±0.4 kJ/mol)

## FCNCc1ccccc1

conformer	shape	ΔE (kJ/mol)
1	F1-C2-N3-C4 -61°; C2-N3-C4-C5 -66°; N3-C4-C5-C6 -60°	0.00
2	F1-C2-N3-C4 61°; C2-N3-C4-C5 173°; N3-C4-C5-C6 -47°	0.25
3	F1-C2-N3-C4 89°; C2-N3-C4-C5 -176°; N3-C4-C5-C6 -125°	16.92
4	F1-C2-N3-C4 86°; C2-N3-C4-C5 64°; N3-C4-C5-C6 -102°	17.18

## N#CCNCC(N)=O

conformer	shape	ΔE (kJ/mol)
1	C2-C3-N4-C5 -62°; C3-N4-C5-C6 -82°; N4-C5-C6-N7 -17°; C5-C6-N7-H14 -8°	0.00
2	C2-C3-N4-C5 65°; C3-N4-C5-C6 65°; N4-C5-C6-N7 -161°; C5-C6-N7-H14 180°	1.91
3	C2-C3-N4-C5 -59°; C3-N4-C5-C6 -168°; N4-C5-C6-N7 17°; C5-C6-N7-H14 174°	2.37
4	C2-C3-N4-C5 -180°; C3-N4-C5-C6 -81°; N4-C5-C6-N7 -20°; C5-C6-N7-H14 -174°	3.37
5	C2-C3-N4-C5 -180°; C3-N4-C5-C6 68°; N4-C5-C6-N7 -165°; C5-C6-N7-H14 -4°	7.76